Calculated reaction thermochemistry (gas phase, 298.15 K, ±0.7 kcal/mol)

reaction: reaction enthalpy (kcal/mol)
- C=CCCOC(=S)CC1CC1 + hydrogen ([H][H]) → CCCCOC(=S)CC1CC1: -30.4
- C=CCCOC(=S)CC1CC1 + chlorine (ClCl) → C=CCCOC(=S)CC1(Cl)CC1 + hydrogen chloride (Cl): -29.3
- C=CCCOC(=S)CC1CC1 + methane (C) → propene (C=CC) + CCOC(=S)CC1CC1: 2.1
- C=CCCOC(=S)CC1CC1 + water (O) → OCCCCOC(=S)CC1CC1: -8.4